Conformers, calculated (isolated molecules, atoms numbered as in the SMILES, hydrogens last, ±0.1 kcal/mol)

O=C[C@H]1CCN(C2CC2)C1:

conformer: shape, ΔE (kcal/mol)
1: O1-C2-C3-C4 15°; C5-N6-C7-C8 86°, 0.00
2: O1-C2-C3-C4 115°; C5-N6-C7-C8 87°, 0.17
3: O1-C2-C3-C4 128°; C5-N6-C7-C8 -86°, 0.60
4: O1-C2-C3-C4 3°; C5-N6-C7-C8 -86°, 0.61

O=C[C@H]1CCN([N+](=O)[O-])C1:

1: O1-C2-C3-C4 8°; C5-N6-N7-O8 -159°, 0.00
2: O1-C2-C3-C4 6°; C5-N6-N7-O8 -18°, 0.15
3: O1-C2-C3-C4 -116°; C5-N6-N7-O8 18°, 0.79
4: O1-C2-C3-C4 114°; C5-N6-N7-O8 -164°, 0.81
5: O1-C2-C3-C4 -103°; C5-N6-N7-O8 -156°, 2.06

O=CN1CC[C@H](O)C1:

1: O1-C2-N3-C4 178°; C5-C6-O7-H15 -169°, 0.00
2: O1-C2-N3-C4 -174°; C5-C6-O7-H15 65°, 0.49
3: O1-C2-N3-C4 5°; C5-C6-O7-H15 73°, 1.26
4: O1-C2-N3-C4 -179°; C5-C6-O7-H15 175°, 1.50

O=[N+]([O-])[C@H]1CCN(Br)C1:

1: O1-N2-C4-C5 135°, 0.00
2: O1-N2-C4-C5 135°, 0.50
3: O1-N2-C4-C5 -64°, 1.78
4: O1-N2-C4-C5 -60°, 2.81

O=[N+]([O-])[C@H]1CCN(Cc2ccccc2)C1:

1: O1-N2-C4-C5 141°; C6-N7-C8-C9 -177°; N7-C8-C9-C10 -122°, 0.00
2: O1-N2-C4-C5 140°; C6-N7-C8-C9 -65°; N7-C8-C9-C10 -57°, 0.04
3: O1-N2-C4-C5 -41°; C6-N7-C8-C9 61°; N7-C8-C9-C10 -88°, 1.12

O=[N+]([O-])[C@H]1CCN(Cl)C1:

1: O1-N2-C4-C5 -47°, 0.00
2: O1-N2-C4-C5 -44°, 0.62
3: O1-N2-C4-C5 122°, 2.80